Electron affinities of radicals, calculated (isolated molecules, 298.15 K, from a machine-learned potential, ±0.02 eV)

radical: anion, electron affinity (eV)
CN(C)C[N]c1cccc(N)c1: CN(C)C[N-]c1cccc(N)c1, 1.737
CN(C)CNc1cccc([NH])c1: CN(C)CNc1cccc([NH-])c1, 1.622
CN(C)C[N]c1cccc(O)c1: CN(C)C[N-]c1cccc(O)c1, 1.861
CN(C)CNc1cccc([O])c1: CN(C)CNc1cccc([O-])c1, 2.196